Conformers, computed (isolated molecules, atoms numbered as in the SMILES, hydrogens last, machine-learned potential, ±0.4 kJ/mol)

CS(=O)(=O)CC(=O)/N=C\C1CC1:

| conformer | shape | ΔE (kJ/mol) |
| --- | --- | --- |
| 1 | C1-S2-C5-C6 -70°; S2-C5-C6-O7 68°; C5-C6-N8-C9 115°; N8-C9-C10-C11 -147° | 0.00 |
| 2 | C1-S2-C5-C6 85°; S2-C5-C6-O7 128°; C5-C6-N8-C9 124°; N8-C9-C10-C11 -144° | 6.43 |
| 3 | C1-S2-C5-C6 170°; S2-C5-C6-O7 -112°; C5-C6-N8-C9 -109°; N8-C9-C10-C11 -153° | 10.53 |
| 4 | C1-S2-C5-C6 65°; S2-C5-C6-O7 -42°; C5-C6-N8-C9 -118°; N8-C9-C10-C11 -51° | 12.33 |
| 5 | C1-S2-C5-C6 177°; S2-C5-C6-O7 110°; C5-C6-N8-C9 120°; N8-C9-C10-C11 59° | 24.22 |

CS(=O)(=O)CC(=O)/N=C/CN:

| conformer | shape | ΔE (kJ/mol) |
| --- | --- | --- |
| 1 | C1-S2-C5-C6 -72°; S2-C5-C6-O7 80°; C5-C6-N8-C9 110°; N8-C9-C10-N11 -2°; C9-C10-N11-H20 -57° | 0.00 |
| 2 | C1-S2-C5-C6 -72°; S2-C5-C6-O7 79°; C5-C6-N8-C9 103°; N8-C9-C10-N11 10°; C9-C10-N11-H20 -159° | 4.18 |
| 3 | C1-S2-C5-C6 71°; S2-C5-C6-O7 -81°; C5-C6-N8-C9 -110°; N8-C9-C10-N11 120°; C9-C10-N11-H20 65° | 5.54 |
| 4 | C1-S2-C5-C6 -70°; S2-C5-C6-O7 83°; C5-C6-N8-C9 115°; N8-C9-C10-N11 138°; C9-C10-N11-H20 -70° | 6.73 |

CS(=O)(=O)CC(=O)/N=C\CN:

| conformer | shape | ΔE (kJ/mol) |
| --- | --- | --- |
| 1 | C1-S2-C5-C6 69°; S2-C5-C6-O7 -80°; C5-C6-N8-C9 -116°; N8-C9-C10-N11 122°; C9-C10-N11-H20 -81° | 0.00 |
| 2 | C1-S2-C5-C6 -69°; S2-C5-C6-O7 82°; C5-C6-N8-C9 119°; N8-C9-C10-N11 -117°; C9-C10-N11-H20 -56°; hydrogen bond N11-H···O3 2.25 Å | 2.72 |
| 3 | C1-S2-C5-C6 68°; S2-C5-C6-O7 178°; C5-C6-N8-C9 102°; N8-C9-C10-N11 -19°; C9-C10-N11-H20 153°; hydrogen bond N11-H···O3 2.21 Å | 4.33 |
| 4 | C1-S2-C5-C6 -70°; S2-C5-C6-O7 76°; C5-C6-N8-C9 124°; N8-C9-C10-N11 91°; C9-C10-N11-H20 -57° | 6.65 |